## Computed bond dissociation enthalpies of CC(=O)CBC(F)F (gas phase, 298.15 K, from a machine-learned potential, ±1.9 kJ/mol)

bond	radicals formed	bond dissociation enthalpy (kJ/mol)
C-C	C[C]=O + [CH2]BC(F)F	316
C-H	CC(=O)CB[C](F)F + [H]	331
C-C	[CH3] + O=[C]CBC(F)F	356
C-H	CC(=O)[CH]BC(F)F + [H]	384
C-H	[CH2]C(=O)CBC(F)F + [H]	404
C-B	[BH]CC(C)=O + F[CH]F	413
C-F	CC(=O)CB[CH]F + [F]	422
C-B	[CH2]C(C)=O + [BH]C(F)F	423
B-H	CC(=O)C[B]C(F)F + [H]	441